Effects of one substituent (computed, gas phase, 298.15 K, ±2 kJ/mol)

**Bond dissociation enthalpy**

substituent: molecule | product | bond dissociation enthalpy (kJ/mol)
- phenyl: COc1cccc(NC(=O)Cc2ccccc2)c1 | COc1cccc([N]C(=O)Cc2ccccc2)c1 + [H] | 398.7
- hydroxy: COc1cccc(NC(=O)CO)c1 | COc1cccc([N]C(=O)CO)c1 + [H] | 399.3
- acetoxy: COc1cccc(NC(=O)COC(C)=O)c1 | COc1cccc([N]C(=O)COC(C)=O)c1 + [H] | 399.7
- trifluoromethyl: COc1cccc(NC(=O)CC(F)(F)F)c1 | COc1cccc([N]C(=O)CC(F)(F)F)c1 + [H] | 400.3
- H: COc1cccc(NC(C)=O)c1 | COc1cccc([N]C(C)=O)c1 + [H] | 401.2
- isopropyl: COc1cccc(NC(=O)CC(C)C)c1 | COc1cccc([N]C(=O)CC(C)C)c1 + [H] | 402.0
- hydroxymethyl: COc1cccc(NC(=O)CCO)c1 | COc1cccc([N]C(=O)CCO)c1 + [H] | 402.1
- nitro: COc1cccc(NC(=O)C[N+](=O)[O-])c1 | COc1cccc([N]C(=O)C[N+](=O)[O-])c1 + [H] | 403.2
- ethyl: CCCC(=O)Nc1cccc(OC)c1 | CCCC(=O)[N]c1cccc(OC)c1 + [H] | 405.1
- vinyl: C=CCC(=O)Nc1cccc(OC)c1 | C=CCC(=O)[N]c1cccc(OC)c1 + [H] | 405.1
- cyclopropyl: COc1cccc(NC(=O)CC2CC2)c1 | COc1cccc([N]C(=O)CC2CC2)c1 + [H] | 405.3
- bromo: COc1cccc(NC(=O)CBr)c1 | COc1cccc([N]C(=O)CBr)c1 + [H] | 405.6
- cyano: COc1cccc(NC(=O)CC#N)c1 | COc1cccc([N]C(=O)CC#N)c1 + [H] | 406.7
- aminomethyl: COc1cccc(NC(=O)CCN)c1 | COc1cccc([N]C(=O)CCN)c1 + [H] | 407.3
- carbamoyl: COc1cccc(NC(=O)CC(N)=O)c1 | COc1cccc([N]C(=O)CC(N)=O)c1 + [H] | 407.6
- methylsulfonyl: COc1cccc(NC(=O)CS(C)(=O)=O)c1 | COc1cccc([N]C(=O)CS(C)(=O)=O)c1 + [H] | 408.0
- methoxycarbonyl: COC(=O)CC(=O)Nc1cccc(OC)c1 | COC(=O)CC(=O)[N]c1cccc(OC)c1 + [H] | 408.1
- formyl: COc1cccc(NC(=O)CC=O)c1 | COc1cccc([N]C(=O)CC=O)c1 + [H] | 409.2
- carboxy: COc1cccc(NC(=O)CC(=O)O)c1 | COc1cccc([N]C(=O)CC(=O)O)c1 + [H] | 409.3
- methylthio: COc1cccc(NC(=O)CSC)c1 | COc1cccc([N]C(=O)CSC)c1 + [H] | 409.5
- methyl: CCC(=O)Nc1cccc(OC)c1 | CCC(=O)[N]c1cccc(OC)c1 + [H] | 409.7
- chloro: COc1cccc(NC(=O)CCl)c1 | COc1cccc([N]C(=O)CCl)c1 + [H] | 409.9
- amino: COc1cccc(NC(=O)CN)c1 | COc1cccc([N]C(=O)CN)c1 + [H] | 410.2
- ethynyl: C#CCC(=O)Nc1cccc(OC)c1 | C#CCC(=O)[N]c1cccc(OC)c1 + [H] | 410.4
- mercapto: COc1cccc(NC(=O)CS)c1 | COc1cccc([N]C(=O)CS)c1 + [H] | 411.8
- tert-butyl: COc1cccc(NC(=O)CC(C)(C)C)c1 | COc1cccc([N]C(=O)CC(C)(C)C)c1 + [H] | 414.3
- acetyl: COc1cccc(NC(=O)CC(C)=O)c1 | COc1cccc([N]C(=O)CC(C)=O)c1 + [H] | 414.3
- acetamido: COc1cccc(NC(=O)CNC(C)=O)c1 | COc1cccc([N]C(=O)CNC(C)=O)c1 + [H] | 414.9
- fluoro: COc1cccc(NC(=O)CF)c1 | COc1cccc([N]C(=O)CF)c1 + [H] | 420.3
- dimethylamino: COc1cccc(NC(=O)CN(C)C)c1 | COc1cccc([N]C(=O)CN(C)C)c1 + [H] | 421.0
- methoxy: COCC(=O)Nc1cccc(OC)c1 | COCC(=O)[N]c1cccc(OC)c1 + [H] | 427.8

- methyl: CSc1ccc(C)cc1 | CSc1[c]cc(C)cc1 + [H] | 465.6
- cyclopropyl: CSc1ccc(C2CC2)cc1 | CSc1[c]cc(C2CC2)cc1 + [H] | 465.9
- chloro: CSc1ccc(Cl)cc1 | CSc1[c]cc(Cl)cc1 + [H] | 466.4
- fluoro: CSc1ccc(F)cc1 | CSc1[c]cc(F)cc1 + [H] | 468.3
- methylthio: CSc1ccc(SC)cc1 | CSc1[c]cc(SC)cc1 + [H] | 468.5
- methoxy: COc1ccc(SC)cc1 | COc1c[c]c(SC)cc1 + [H] | 468.5
- benzyl: CSc1ccc(Cc2ccccc2)cc1 | CSc1[c]cc(Cc2ccccc2)cc1 + [H] | 468.8
- dimethylphosphoryl: CSc1ccc(P(C)(C)=O)cc1 | CSc1[c]cc(P(C)(C)=O)cc1 + [H] | 469.0
- dimethylamino: CSc1ccc(N(C)C)cc1 | CSc1[c]cc(N(C)C)cc1 + [H] | 469.2
- 2-thienyl: CSc1ccc(-c2cccs2)cc1 | CSc1[c]cc(-c2cccs2)cc1 + [H] | 469.4
- methylperoxy: COOc1ccc(SC)cc1 | COOc1c[c]c(SC)cc1 + [H] | 469.8
- hydroxy: CSc1ccc(O)cc1 | CSc1[c]cc(O)cc1 + [H] | 469.9
- dimethoxyphosphoryloxy: COP(=O)(OC)Oc1ccc(SC)cc1 | COP(=O)(OC)Oc1c[c]c(SC)cc1 + [H] | 470.0
- azido: CSc1ccc(N=[N+]=[N-])cc1 | CSc1[c]cc(N=[N+]=[N-])cc1 + [H] | 470.4
- amino: CSc1ccc(N)cc1 | CSc1[c]cc(N)cc1 + [H] | 473.0
- isopropenyl: C=C(C)c1ccc(SC)cc1 | C=C(C)c1c[c]c(SC)cc1 + [H] | 473.2
- 4-aminophenyl: CSc1ccc(-c2ccc(N)cc2)cc1 | CSc1[c]cc(-c2ccc(N)cc2)cc1 + [H] | 473.2

**Oxime formation with NO**

substituent: molecule | product | reaction enthalpy (kJ/mol)
- carboxy: NC(=O)CC(=O)C(=O)O | NC(=O)CC(=NO)C(=O)O + O | -65.3
- H: NC(=O)CC=O | NC(=O)CC=NO + O | -56.1
- fluoromethyl: NC(=O)CC(=O)CF | NC(=O)CC(CF)=NO + O | -51.7
- methoxymethyl: COCC(=O)CC(N)=O | COCC(CC(N)=O)=NO + O | -50.9
- cyanomethyl: N#CCC(=O)CC(N)=O | N#CCC(CC(N)=O)=NO + O | -50.3
- ethyl: CCC(=O)CC(N)=O | CCC(CC(N)=O)=NO + O | -45.8
- oxiranyl: NC(=O)CC(=O)C1CO1 | NC(=O)CC(=NO)C1CO1 + O | -40.4